## Reaction enthalpies from bond strengths (computed, gas phase, 298.15 K, bond dissociation enthalpies in kJ/mol, from a machine-learned potential, ±2 kJ/mol)

NCc1ccc(O)cc1 + OO -> OCc1ccc(O)cc1 + NO; broken C-N in NCc1ccc(O)cc1 304.6, O-O in OO 209.5; formed C-O in OCc1ccc(O)cc1 339.6, N-O in NO 265.9; ΔH 514.1 - 605.5 = -91.4 kJ/mol